One bond to hydrogen stretched or pressed: calculated positions (Å) and forces (eV/Å, ±0.009); atoms in the order of the SMILES, hydrogens last

| molecule | bond | relaxed length (Å) | length (Å) | force on H, away from its neighbour (eV/Å) | energy above the relaxed shape (eV) |
| --- | --- | --- | --- | --- | --- |
| OB(O)C=C=CCc1ccco1 | O3–H14 | 0.97 | 1.06 | -3.48 | 0.19 |
| O=C[C@H](COC(F)(F)F)[N+](=O)[O-] | C4–H16 | 1.08 | 1.00 | 3.79 | 0.15 |
| C=CN1C[C@H]1[N+](=O)[O-] | C4–H12 | 1.08 | 1.29 | -4.21 | 0.56 |

OB(O)C=C=CCc1ccco1:

| atom | x (Å) | y (Å) | z (Å) | Fx (eV/Å) | Fy (eV/Å) | Fz (eV/Å) |
| --- | --- | --- | --- | --- | --- | --- |
| O1 | -3.89 | -0.12 | -0.05 | 0.01 | 0.02 | 0.03 |
| B2 | -2.60 | 0.22 | -0.29 | 0.16 | 0.01 | -0.06 |
| O3 | -2.05 | -0.08 | -1.50 | 3.27 | 0.61 | -0.19 |
| C4 | -1.79 | 0.92 | 0.85 | 0.00 | 0.02 | 0.02 |
| C5 | -0.67 | 1.55 | 0.57 | -0.07 | -0.04 | 0.03 |
| C6 | 0.44 | 2.11 | 0.18 | 0.02 | 0.03 | -0.02 |
| C7 | 1.76 | 1.37 | 0.09 | 0.02 | 0.01 | 0.00 |
| C8 | 1.59 | -0.10 | 0.08 | 0.04 | 0.02 | 0.04 |
| C9 | 1.98 | -1.10 | 0.91 | -0.02 | 0.03 | -0.03 |
| C10 | 1.48 | -2.32 | 0.34 | -0.01 | -0.02 | -0.01 |
| C11 | 0.83 | -1.97 | -0.79 | -0.01 | -0.06 | 0.01 |
| O12 | 0.89 | -0.62 | -0.97 | 0.00 | 0.02 | -0.02 |
| H13 | -4.29 | -0.55 | -0.81 | -0.02 | -0.02 | -0.03 |
| H14 | -1.01 | 0.12 | -1.53 | -3.41 | -0.65 | 0.23 |
| H15 | -2.15 | 0.90 | 1.87 | 0.01 | 0.01 | 0.00 |
| H16 | 0.43 | 3.16 | -0.10 | 0.01 | -0.01 | 0.01 |
| H17 | 2.28 | 1.69 | -0.82 | -0.01 | 0.00 | 0.01 |
| H18 | 2.41 | 1.64 | 0.93 | 0.00 | -0.01 | -0.01 |
| H19 | 2.54 | -0.98 | 1.82 | 0.00 | 0.00 | 0.00 |
| H20 | 1.59 | -3.32 | 0.73 | 0.00 | 0.02 | -0.01 |
| H21 | 0.30 | -2.52 | -1.54 | 0.00 | 0.01 | 0.01 |

O=C[C@H](COC(F)(F)F)[N+](=O)[O-]:

| atom | x (Å) | y (Å) | z (Å) | Fx (eV/Å) | Fy (eV/Å) | Fz (eV/Å) |
| --- | --- | --- | --- | --- | --- | --- |
| O1 | 0.12 | -2.24 | 1.84 | 0.00 | 0.02 | -0.03 |
| C2 | 0.90 | -1.33 | 1.74 | 0.00 | -0.01 | 0.02 |
| C3 | 0.57 | -0.08 | 0.93 | 0.10 | 0.04 | -0.04 |
| C4 | -0.45 | -0.33 | -0.15 | 2.81 | 1.69 | -1.42 |
| O5 | -0.85 | 0.96 | -0.62 | 0.00 | 0.07 | -0.03 |
| C6 | -1.70 | 0.93 | -1.67 | 0.02 | 0.02 | 0.00 |
| F7 | -2.82 | 0.26 | -1.39 | 0.00 | -0.02 | 0.01 |
| F8 | -1.15 | 0.36 | -2.74 | 0.00 | -0.01 | 0.00 |
| F9 | -2.01 | 2.17 | -1.97 | 0.00 | 0.00 | 0.00 |
| N10 | 1.87 | 0.45 | 0.40 | -0.03 | -0.01 | 0.00 |
| O11 | 2.14 | 0.24 | -0.77 | 0.00 | -0.01 | -0.01 |
| O12 | 2.58 | 1.01 | 1.21 | 0.02 | 0.01 | 0.02 |
| H13 | 1.88 | -1.32 | 2.23 | 0.00 | 0.00 | 0.00 |
| H14 | 0.22 | 0.69 | 1.62 | -0.01 | 0.01 | 0.02 |
| H15 | -0.01 | -0.91 | -0.96 | 0.06 | 0.03 | -0.02 |
| H16 | -1.22 | -0.82 | 0.25 | -2.96 | -1.84 | 1.49 |

C=CN1C[C@H]1[N+](=O)[O-]:

| atom | x (Å) | y (Å) | z (Å) | Fx (eV/Å) | Fy (eV/Å) | Fz (eV/Å) |
| --- | --- | --- | --- | --- | --- | --- |
| C1 | -1.43 | -0.01 | 1.95 | 0.01 | 0.00 | -0.01 |
| C2 | -0.41 | -0.58 | 1.31 | -0.04 | 0.00 | 0.08 |
| N3 | 0.44 | 0.10 | 0.41 | -0.04 | 0.17 | -0.13 |
| C4 | -0.11 | 1.05 | -0.52 | 2.33 | 2.95 | -0.58 |
| C5 | 0.37 | -0.27 | -0.97 | 0.10 | 0.12 | -0.05 |
| N6 | 1.67 | -0.37 | -1.67 | 0.00 | -0.01 | 0.00 |
| O7 | 1.76 | -1.27 | -2.49 | -0.01 | 0.00 | 0.00 |
| O8 | 2.52 | 0.45 | -1.40 | 0.04 | -0.01 | -0.01 |
| H9 | -1.70 | 1.02 | 1.78 | 0.00 | 0.00 | 0.00 |
| H10 | -2.00 | -0.57 | 2.67 | 0.00 | -0.01 | 0.00 |
| H11 | -0.13 | -1.61 | 1.49 | 0.00 | 0.01 | -0.02 |
| H12 | 0.64 | 2.08 | -0.75 | -2.44 | -3.35 | 0.73 |
| H13 | -1.18 | 1.20 | -0.53 | 0.05 | 0.14 | -0.01 |
| H14 | -0.31 | -1.04 | -1.31 | -0.02 | -0.01 | -0.02 |